Bond lengths and angles of Cc1ccc(C2=NCCO2)cc1 (calculated, gas phase, atoms numbered as in the SMILES, hydrogens last):

| bond | length (Å) |
| --- | --- |
| C1-C2 | 1.502 |
| C2:C3 | 1.397 |
| C3:C4 | 1.386 |
| C4:C5 | 1.396 |
| C5-C6 | 1.466 |
| C6=N7 | 1.273 |
| N7-C8 | 1.466 |
| C8-C9 | 1.535 |
| C9-O10 | 1.441 |
| C5:C11 | 1.393 |
| C11:C12 | 1.390 |
| C12:C2 | 1.393 |
| O10-C6 | 1.363 |
| C1-H13 | 1.088 |
| C1-H14 | 1.091 |
| C1-H15 | 1.088 |
| C3-H16 | 1.082 |
| C4-H17 | 1.080 |
| C8-H18 | 1.090 |
| C8-H19 | 1.088 |
| C9-H20 | 1.086 |
| C9-H21 | 1.089 |
| C11-H22 | 1.080 |
| C12-H23 | 1.082 |

| angle | value (degrees) |
| --- | --- |
| C1-C2-C3 | 120.7 |
| C1-C2-C12 | 120.9 |
| C3-C2-C12 | 118.4 |
| C2-C3-C4 | 121.1 |
| C3-C4-C5 | 120.0 |
| C4-C5-C6 | 119.4 |
| C4-C5-C11 | 119.5 |
| C6-C5-C11 | 121.0 |
| C5-C6-N7 | 125.7 |
| C5-C6-O10 | 115.9 |
| N7-C6-O10 | 118.4 |
| C6-N7-C8 | 106.4 |
| N7-C8-C9 | 104.4 |
| C8-C9-O10 | 103.8 |